## Geometry and vibrations of CC(=O)[C@@H]1CC[C@@H](N)CC1, C8H15NO (calculated, gas phase, Å, at the energy minimum)

Vibrational wavenumbers, cm⁻¹: 46, 81, 118, 166, 216, 232, 248, 291, 326, 340, 439, 452, 474, 550, 590, 619, 789, 802, 843, 888, 909, 912, 956, 979, 1000, 1029, 1053, 1069, 1089, 1125, 1137, 1152, 1195, 1221, 1270, 1281, 1288, 1321, 1338, 1349, 1353, 1372, 1390, 1414, 1418, 1430, 1473, 1485, 1488, 1493, 1499, 1508, 1656, 1770, 2946, 3011, 3023, 3025, 3029, 3043, 3048, 3068, 3071, 3081, 3095, 3113, 3162, 3494, 3580
Zero-point energy: 590.5 kJ/mol
Entropy at 298.15 K (vibrations below 60 cm^-1 counted as 60): 418.6 J/(mol K)
Rotational constants (GHz): 3.089, 0.726, 0.650

25
C8H15NO
C -0.191 -0.622 0.981
N -2.238 -1.236 -2.150
H -2.725 -2.076 -1.866
H 0.489 -1.478 0.943
H -1.999 -1.355 -3.126
O 2.878 0.416 1.063
H -2.121 -0.063 0.186
C 0.569 0.619 0.488
C 1.556 1.579 2.662
C 1.783 0.834 1.371
H -1.929 -1.790 0.461
C -1.413 -0.893 0.111
H 0.007 0.052 -2.879
H -0.342 -1.911 -1.427
H -0.494 -0.499 2.022
H -0.974 1.028 -1.796
C 0.947 0.458 -0.979
H 1.661 -0.363 -1.063
H -0.094 1.484 0.605
H 2.420 1.473 3.311
H 0.657 1.225 3.166
H 1.403 2.635 2.434
C -1.028 -1.054 -1.352
C -0.284 0.181 -1.834
H 1.462 1.353 -1.331